**Calculated vibrations (gas phase, harmonic)**

**O=C[C@H]1CCC[C@]1(CNc1cnc2[nH]nnc2c1)C(=O)O, C13H15N5O3**

Vibrational wavenumbers, cm⁻¹: 25, 28, 50, 70, 88, 96, 107, 120, 132, 169, 192, 239, 250, 256, 277, 301, 357, 368, 418, 440, 450, 498, 503, 513, 531, 597, 620, 631, 637, 660, 675, 697, 704, 730, 757, 783, 792, 804, 840, 869, 889, 913, 931, 940, 961, 976, 996, 1002, 1040, 1050, 1064, 1065, 1081, 1105, 1138, 1159, 1191, 1210, 1228, 1238, 1244, 1262, 1274, 1297, 1308, 1318, 1329, 1335, 1345, 1352, 1378, 1389, 1395, 1414, 1416, 1418, 1433, 1492, 1498, 1509, 1527, 1537, 1563, 1639, 1662, 1757, 1810, 2985, 3044, 3050, 3061, 3066, 3078, 3103, 3113, 3126, 3129, 3151, 3227, 3587, 3675, 3763
Zero-point energy: 750.7 kJ/mol
Entropy at 298.15 K (vibrations below 60 cm^-1 counted as 60): 576.6 J/(mol K)
Rotational constants (GHz): 0.677, 0.170, 0.155

**O=C[C@H]1CCC[C@@]1(CNc1cnc2[nH]nnc2c1)C(=O)O, C13H15N5O3**

Vibrational wavenumbers, cm⁻¹: 22, 28, 48, 65, 86, 111, 119, 140, 156, 172, 224, 248, 262, 295, 309, 331, 362, 406, 430, 450, 460, 489, 498, 516, 528, 548, 588, 615, 637, 658, 670, 707, 730, 750, 767, 794, 806, 825, 853, 859, 909, 913, 942, 944, 969, 986, 1000, 1024, 1040, 1056, 1058, 1069, 1101, 1109, 1141, 1150, 1181, 1209, 1217, 1238, 1246, 1264, 1270, 1285, 1311, 1317, 1329, 1337, 1344, 1353, 1359, 1370, 1384, 1416, 1420, 1423, 1440, 1486, 1497, 1500, 1516, 1520, 1587, 1642, 1658, 1757, 1792, 2990, 3038, 3041, 3047, 3056, 3064, 3103, 3112, 3118, 3123, 3176, 3200, 3510, 3676, 3762
Zero-point energy: 751.6 kJ/mol
Entropy at 298.15 K (vibrations below 60 cm^-1 counted as 60): 566.0 J/(mol K)
Rotational constants (GHz): 0.701, 0.202, 0.191

**O=C[C@H]1CCC[C@H]1/C=N/[C@H]1CCS[C@H]1CCBr, C13H20BrNOS**

Vibrational wavenumbers, cm⁻¹: 19, 28, 40, 45, 60, 77, 84, 91, 140, 166, 178, 195, 221, 241, 297, 322, 345, 378, 404, 427, 453, 488, 586, 595, 618, 644, 693, 696, 729, 760, 799, 804, 839, 879, 888, 907, 918, 934, 944, 978, 980, 995, 1001, 1004, 1022, 1033, 1058, 1073, 1090, 1099, 1121, 1145, 1148, 1170, 1183, 1193, 1226, 1228, 1242, 1258, 1278, 1291, 1295, 1301, 1307, 1319, 1334, 1340, 1343, 1347, 1356, 1370, 1391, 1401, 1409, 1430, 1468, 1483, 1487, 1489, 1496, 1500, 1514, 1725, 1758, 2964, 2981, 2997, 3017, 3027, 3051, 3053, 3062, 3065, 3071, 3078, 3080, 3081, 3100, 3104, 3105, 3111, 3130, 3139, 3165
Zero-point energy: 825.4 kJ/mol
Entropy at 298.15 K (vibrations below 60 cm^-1 counted as 60): 582.7 J/(mol K)
Rotational constants (GHz): 0.688, 0.140, 0.131